Bond strengths of C=CCOC(=O)CCN, calculated (gas phase, 298.15 K, machine-learned potential, ±0.5 kcal/mol):

{"bond": "C-H", "radicals_formed": "[CH]=CCOC(=O)CCN + hydrogen atom, [H]", "bond_dissociation_enthalpy_kcal_per_mol": 111.6}
{"bond": "C-H", "radicals_formed": "C=[C]COC(=O)CCN + hydrogen atom, [H]", "bond_dissociation_enthalpy_kcal_per_mol": 109.6}
{"bond": "N-H", "radicals_formed": "C=CCOC(=O)CC[NH] + hydrogen atom, [H]", "bond_dissociation_enthalpy_kcal_per_mol": 101.5}
{"bond": "C-O", "radicals_formed": "C=CC[O] + NCC[C]=O", "bond_dissociation_enthalpy_kcal_per_mol": 100.6}
{"bond": "C-C", "radicals_formed": "vinyl radical, [CH]=C + [CH2]OC(=O)CCN", "bond_dissociation_enthalpy_kcal_per_mol": 99.4}
{"bond": "C-H", "radicals_formed": "C=CCOC(=O)[CH]CN + hydrogen atom, [H]", "bond_dissociation_enthalpy_kcal_per_mol": 95.4}
{"bond": "C-C", "radicals_formed": "C=CCO[C]=O + [CH2]CN", "bond_dissociation_enthalpy_kcal_per_mol": 95.2}
{"bond": "C-H", "radicals_formed": "C=CCOC(=O)C[CH]N + hydrogen atom, [H]", "bond_dissociation_enthalpy_kcal_per_mol": 92.1}
{"bond": "C-N", "radicals_formed": "[CH2]CC(=O)OCC=C + amino radical, [NH2]", "bond_dissociation_enthalpy_kcal_per_mol": 86.9}
{"bond": "C-H", "radicals_formed": "C=C[CH]OC(=O)CCN + hydrogen atom, [H]", "bond_dissociation_enthalpy_kcal_per_mol": 83.2}
{"bond": "C-C", "radicals_formed": "[CH2]C(=O)OCC=C + [CH2]N", "bond_dissociation_enthalpy_kcal_per_mol": 80.2}
{"bond": "C-O", "radicals_formed": "allyl radical, [CH2]C=C + NCCC([O])=O", "bond_dissociation_enthalpy_kcal_per_mol": 74.5}